Computed tautomeric equilibria (gas phase, 298.15 K, ±2 kJ/mol)

tautomer A	tautomer B	ΔH (A to B) (kJ/mol)	ΔG (A to B) (kJ/mol)	B at equilibrium (%)
C=Cc1cccc(C=C(O)O)c1	C=Cc1cccc(CC(=O)O)c1	-88	-88	>99